Isomers of C9H18O2 (calculated, isolated molecules, 298.15 K, ±2 kJ/mol)

isomer	enthalpy above the lowest of these (kJ/mol)
CC(C)CCCCCC(=O)O	0
CC(=O)OC[C@H](C)CC(C)C	25
CCCCCCCOC(C)=O	39
COC(=O)CCCCC(C)C	42
CCCCCCCC(=O)OC	47